Molecules relaxed and distorted: computed positions (Å); atoms in the order of the SMILES, hydrogens last

## [N-]=[N+]=NC(=O)C1CCCCC1

588 meV higher:
Positions:
N1 -1.838 2.124 4.359
N2 -1.350 1.942 3.364
N3 -0.759 1.824 2.270
C4 -1.173 0.649 1.564
O5 -2.008 -0.110 1.986
C6 -0.406 0.491 0.280
C7 1.004 -0.031 0.597
C8 1.807 -0.217 -0.684
C9 1.156 -1.149 -1.772
C10 -0.315 -0.618 -1.966
C11 -1.127 -0.439 -0.688
H12 -0.304 1.486 -0.162
H13 0.909 -0.991 1.113
H14 1.510 0.657 1.275
H15 2.795 -0.612 -0.445
H16 1.960 0.760 -1.154
H17 1.662 -1.237 -2.582
H18 1.010 -2.137 -1.224
H19 -0.238 0.343 -2.484
H20 -0.833 -1.300 -2.642
H21 -1.275 -1.405 -0.201
H22 -2.119 -0.045 -0.912

Relaxed:
Positions:
N1 -1.838 2.124 4.359
N2 -1.350 1.942 3.364
N3 -0.759 1.824 2.270
C4 -1.173 0.649 1.564
O5 -2.008 -0.110 1.986
C6 -0.406 0.491 0.280
C7 1.004 -0.031 0.597
C8 1.807 -0.217 -0.684
C9 1.086 -1.137 -1.662
C10 -0.315 -0.618 -1.966
C11 -1.127 -0.439 -0.688
H12 -0.304 1.486 -0.162
H13 0.909 -0.991 1.113
H14 1.510 0.657 1.275
H15 2.795 -0.612 -0.445
H16 1.960 0.760 -1.154
H17 1.662 -1.237 -2.582
H18 1.010 -2.137 -1.224
H19 -0.238 0.343 -2.484
H20 -0.833 -1.300 -2.642
H21 -1.275 -1.405 -0.201
H22 -2.119 -0.045 -0.912

## C=C[C@H](OC(=O)C[C@H]1CO1)C(C)C

Relaxed:
Positions:
C1 2.590 0.591 -2.523
C2 1.507 0.877 -1.803
C3 0.979 -0.019 -0.733
O4 -0.430 -0.193 -1.026
C5 -0.999 -1.305 -0.551
O6 -0.409 -2.185 0.026
C7 -2.485 -1.309 -0.808
C8 -3.245 -0.954 0.448
C9 -2.828 -1.383 1.780
O10 -2.608 -0.034 1.334
C11 1.132 0.531 0.689
C12 2.603 0.567 1.079
C13 0.476 1.895 0.859
H14 3.130 -0.335 -2.377
H15 2.965 1.273 -3.272
H16 0.971 1.804 -1.967
H17 1.460 -0.996 -0.790
H18 -2.777 -2.307 -1.134
H19 -2.721 -0.593 -1.592
H20 -4.299 -0.755 0.293
H21 -1.931 -1.975 1.884
H22 -3.576 -1.482 2.555
H23 0.619 -0.182 1.337
H24 3.068 -0.414 0.975
H25 2.708 0.882 2.117
H26 3.155 1.271 0.456
H27 -0.570 1.873 0.557
H28 0.516 2.198 1.906
H29 0.997 2.657 0.277

7766 meV higher:
Positions:
C1 2.599 0.558 -2.579
C2 1.533 0.835 -1.987
C3 1.043 -0.090 -0.713
O4 -0.468 -0.125 -1.132
C5 -1.058 -1.310 -0.564
O6 -0.379 -2.106 0.037
C7 -2.657 -1.258 -0.650
C8 -3.370 -0.967 0.465
C9 -2.946 -1.380 1.674
O10 -2.797 -0.031 1.323
C11 1.171 0.573 0.696
C12 2.600 0.531 1.016
C13 0.348 1.860 0.840
H14 3.170 -0.315 -2.406
H15 2.894 1.275 -3.353
H16 1.007 1.871 -2.007
H17 1.543 -0.869 -0.653
H18 -2.707 -2.259 -1.277
H19 -2.806 -0.611 -1.779
H20 -4.159 -0.771 0.373
H21 -1.948 -1.885 1.932
H22 -3.569 -1.530 2.616
H23 0.818 -0.316 1.338
H24 3.080 -0.499 0.834
H25 2.826 0.851 1.973
H26 3.230 1.134 0.501
H27 -0.795 1.775 0.397
H28 0.464 2.176 1.770
H29 0.809 2.706 0.403

## COc1ccc([C@H]2N[C@H]2SC)cc1

Relaxed:
Positions:
C1 1.778 -0.851 -4.136
O2 2.366 -0.630 -2.868
C3 1.567 -0.100 -1.904
C4 2.167 0.089 -0.657
C5 1.436 0.616 0.390
C6 0.091 0.963 0.225
C7 -0.675 1.545 1.362
N8 -2.102 1.243 1.551
C9 -1.113 0.705 2.502
S10 -0.698 -1.017 2.500
C11 -2.026 -1.598 3.575
C12 -0.490 0.781 -1.022
C13 0.234 0.249 -2.089
H14 0.937 -1.542 -4.065
H15 2.556 -1.288 -4.753
H16 1.442 0.086 -4.583
H17 3.203 -0.193 -0.534
H18 1.906 0.747 1.356
H19 -0.433 2.575 1.597
H20 -2.349 0.488 0.915
H21 -1.163 1.152 3.487
H22 -1.972 -1.115 4.548
H23 -1.887 -2.668 3.702
H24 -2.998 -1.413 3.123
H25 -1.525 1.056 -1.177
H26 -0.250 0.119 -3.045

843 meV higher:
Positions:
C1 1.778 -0.851 -4.136
O2 2.270 -0.568 -2.753
C3 1.567 -0.100 -1.904
C4 2.167 0.089 -0.657
C5 1.436 0.616 0.390
C6 0.091 0.963 0.225
C7 -0.675 1.545 1.362
N8 -2.102 1.243 1.551
C9 -1.113 0.705 2.502
S10 -0.698 -1.017 2.500
C11 -2.026 -1.598 3.575
C12 -0.490 0.781 -1.022
C13 0.234 0.249 -2.089
H14 0.937 -1.542 -4.065
H15 2.556 -1.288 -4.753
H16 1.442 0.086 -4.583
H17 3.203 -0.193 -0.534
H18 1.906 0.747 1.356
H19 -0.433 2.575 1.597
H20 -2.349 0.488 0.915
H21 -1.163 1.152 3.487
H22 -1.972 -1.115 4.548
H23 -1.887 -2.668 3.702
H24 -2.998 -1.413 3.123
H25 -1.525 1.056 -1.177
H26 -0.250 0.119 -3.045

## CC(=C=O)C(C)C

1408 meV higher:
Positions:
C1 -1.068 1.841 -0.045
C2 -0.826 0.393 0.314
C3 -1.816 -0.329 0.603
O4 -2.647 -0.999 0.915
C5 0.623 -0.187 0.267
C6 1.114 -0.008 -1.165
C7 0.611 -1.715 0.682
H8 -0.829 2.113 -0.932
H9 -0.223 2.497 0.613
H10 -2.021 2.192 0.257
H11 1.204 0.376 0.904
H12 2.149 -0.354 -1.178
H13 0.515 -0.615 -1.847
H14 1.172 0.971 -1.614
H15 0.039 -2.321 -0.046
H16 1.693 -2.074 0.637
H17 0.204 -1.754 1.724

Relaxed:
Positions:
C1 -1.000 1.875 0.036
C2 -0.784 0.408 0.305
C3 -1.809 -0.345 0.634
O4 -2.721 -1.012 0.930
C5 0.602 -0.194 0.211
C6 1.159 -0.066 -1.205
C7 0.633 -1.647 0.666
H8 -0.771 2.124 -1.001
H9 -0.352 2.475 0.677
H10 -2.029 2.169 0.228
H11 1.244 0.389 0.882
H12 2.179 -0.451 -1.249
H13 0.546 -0.638 -1.903
H14 1.178 0.970 -1.540
H15 0.006 -2.264 0.020
H16 1.647 -2.038 0.617
H17 0.275 -1.752 1.690

## COP(=O)(OC)OCc1ccc([N+](=O)[O-])cc1

Relaxed:
Positions:
C1 0.269 -2.126 1.821
O2 0.914 -1.267 0.869
P3 0.876 -1.671 -0.643
O4 -0.410 -2.138 -1.156
O5 2.064 -2.691 -0.750
C6 2.225 -3.419 -1.975
O7 1.439 -0.386 -1.364
C8 0.494 0.574 -1.888
C9 -0.229 1.296 -0.788
C10 -1.506 0.890 -0.406
C11 -2.163 1.525 0.640
C12 -1.517 2.564 1.289
N13 -2.203 3.238 2.400
O14 -3.314 2.834 2.708
O15 -1.619 4.162 2.949
C16 -0.247 2.992 0.932
C17 0.393 2.348 -0.115
H18 -0.751 -2.331 1.507
H19 0.824 -3.056 1.920
H20 0.273 -1.592 2.765
H21 1.280 -3.868 -2.270
H22 2.584 -2.753 -2.757
H23 2.964 -4.188 -1.780
H24 1.096 1.259 -2.476
H25 -0.209 0.053 -2.535
H26 -1.973 0.057 -0.915
H27 -3.151 1.228 0.955
H28 0.212 3.808 1.469
H29 1.387 2.657 -0.407

673 meV higher:
Positions:
C1 0.306 -2.126 1.814
O2 0.917 -1.272 0.898
P3 0.863 -1.671 -0.644
O4 -0.384 -2.129 -1.153
O5 2.062 -2.701 -0.774
C6 2.201 -3.441 -2.017
O7 1.434 -0.368 -1.351
C8 0.493 0.563 -1.861
C9 -0.258 1.274 -0.759
C10 -1.527 0.869 -0.430
C11 -2.148 1.510 0.655
C12 -1.511 2.571 1.299
N13 -2.199 3.244 2.420
O14 -3.327 2.836 2.715
O15 -1.618 4.174 2.933
C16 -0.200 3.033 0.934
C17 0.366 2.317 -0.135
H18 -0.753 -2.379 1.514
H19 0.815 -3.042 1.914
H20 0.250 -1.569 2.791
H21 1.299 -3.866 -2.269
H22 2.605 -2.732 -2.769
H23 2.946 -4.172 -1.782
H24 1.112 1.249 -2.469
H25 -0.249 0.020 -2.526
H26 -1.945 0.016 -0.884
H27 -3.171 1.263 0.992
H28 0.222 3.787 1.470
H29 1.389 2.656 -0.378

## C=C/C=C\C=C/S

278 meV higher:
Positions:
C1 -0.659 -3.024 -0.977
C2 -0.183 -1.855 -0.528
C3 -0.972 -0.639 -0.505
C4 -0.617 0.635 -0.066
C5 0.748 0.874 0.474
C6 1.124 2.089 0.913
S7 0.075 3.494 0.899
H8 -1.672 -3.108 -1.348
H9 -0.050 -3.915 -0.981
H10 0.836 -1.812 -0.164
H11 -1.985 -0.724 -0.881
H12 -1.269 1.387 -0.109
H13 1.484 0.085 0.533
H14 2.118 2.246 1.302
H15 0.964 4.332 1.435

Relaxed:
Positions:
C1 -0.659 -3.024 -0.977
C2 -0.183 -1.855 -0.528
C3 -0.972 -0.639 -0.505
C4 -0.560 0.569 -0.062
C5 0.748 0.874 0.474
C6 1.124 2.089 0.913
S7 0.075 3.494 0.899
H8 -1.672 -3.108 -1.348
H9 -0.050 -3.915 -0.981
H10 0.836 -1.812 -0.164
H11 -1.985 -0.724 -0.881
H12 -1.269 1.387 -0.109
H13 1.484 0.085 0.533
H14 2.118 2.246 1.302
H15 0.964 4.332 1.435

## N[C@@H]1CC[C@H]([N+](=O)[O-])CC1

10283 meV higher:
Positions:
N1 -1.415 1.656 -0.314
C2 -1.516 0.104 0.050
C3 -0.789 0.050 1.327
C4 0.691 0.166 1.354
C5 1.192 -0.907 0.041
N6 2.577 -0.612 -0.280
O7 3.134 0.433 -0.575
O8 3.295 -1.820 -0.158
C9 0.311 -0.437 -1.246
C10 -1.275 -0.358 -0.959
H11 -1.547 2.352 0.569
H12 -1.787 2.156 -1.028
H13 -2.580 0.223 0.171
H14 -0.977 -0.895 2.032
H15 -1.054 0.726 2.202
H16 1.294 0.084 2.124
H17 0.999 1.239 0.711
H18 0.959 -1.831 0.319
H19 0.851 0.610 -1.561
H20 0.683 -1.031 -1.993
H21 -1.541 -0.189 -1.877
H22 -1.380 -1.489 -0.859

Relaxed:
Positions:
N1 -1.344 1.780 -0.232
C2 -1.554 0.380 0.138
C3 -0.747 0.068 1.395
C4 0.757 0.161 1.154
C5 1.141 -0.773 0.018
N6 2.621 -0.689 -0.220
O7 3.078 0.392 -0.557
O8 3.278 -1.708 -0.060
C9 0.401 -0.422 -1.263
C10 -1.103 -0.514 -1.015
H11 -1.657 2.391 0.511
H12 -1.890 2.012 -1.052
H13 -2.607 0.158 0.345
H14 -1.006 -0.938 1.733
H15 -1.033 0.753 2.196
H16 1.304 -0.110 2.059
H17 1.033 1.176 0.876
H18 0.977 -1.814 0.293
H19 0.673 0.590 -1.555
H20 0.696 -1.104 -2.061
H21 -1.641 -0.242 -1.925
H22 -1.378 -1.547 -0.784